Effects of one substituent (computed, isolated molecules, 298.15 K, machine-learned potential, ±0.02 eV)

Bond dissociation enthalpy

substituent: molecule, product, bond dissociation enthalpy (eV)
2-oxopropyl: CC(=O)CCCC(O)Cl, CC(=O)CC[CH]C(O)Cl + [H], 4.123
carboxymethyl: O=C(O)CCCC(O)Cl, O=C(O)CC[CH]C(O)Cl + [H], 4.174
H: CCC(O)Cl, C[CH]C(O)Cl + [H], 4.269
4-chlorophenyl: OC(Cl)CCc1ccc(Cl)cc1, OC(Cl)[CH]Cc1ccc(Cl)cc1 + [H], 4.304
fluoromethyl: OC(Cl)CCCF, OC(Cl)[CH]CCF + [H], 4.310
chloro: OC(Cl)CCCl, OC(Cl)[CH]CCl + [H], 4.331

formyl: C=CCCCCC=O, [CH2]CCC=C + [CH2]C=O, 3.589
mercapto: C=CCCCCS, [CH2]CCC=C + [CH2]S, 3.607
carboxy: C=CCCCCC(=O)O, [CH2]CCC=C + [CH2]C(=O)O, 3.740
cyclopropyl: C=CCCCCC1CC1, [CH2]CCC=C + [CH2]C1CC1, 3.744
ethyl: C=CCCCCCC, [CH2]CCC=C + [CH2]CC, 3.855
hydroxymethyl: C=CCCCCCO, [CH2]CCC=C + [CH2]CO, 3.866
carboxymethyl: C=CCCCCCC(=O)O, [CH2]CCC=C + [CH2]CC(=O)O, 3.877
H: C=CCCCC, [CH2]CCC=C + [CH3], 3.881
2-hydroxyethyl: C=CCCCCCCO, [CH2]CCC=C + [CH2]CCO, 3.882
bromo: C=CCCCCBr, [CH2]CCC=C + [CH2]Br, 3.912
trifluoromethoxy: C=CCCCCOC(F)(F)F, [CH2]CCC=C + [CH2]OC(F)(F)F, 3.972
trifluoromethyl: C=CCCCCC(F)(F)F, [CH2]CCC=C + [CH2]C(F)(F)F, 4.040

Proton affinity

substituent: molecule, product, proton affinity (eV)
cyano: N#CC(O)Cc1ccccc1, N#CC([OH2+])Cc1ccccc1, 7.823
difluoromethyl: OC(Cc1ccccc1)C(F)F, [OH2+]C(Cc1ccccc1)C(F)F, 8.156
cyanomethyl: N#CCC(O)Cc1ccccc1, N#CCC([OH2+])Cc1ccccc1, 8.220
fluoromethyl: OC(CF)Cc1ccccc1, [OH2+]C(CF)Cc1ccccc1, 8.417
chloromethyl: OC(CCl)Cc1ccccc1, [OH2+]C(CCl)Cc1ccccc1, 8.461
methyl: CC(O)Cc1ccccc1, CC([OH2+])Cc1ccccc1, 8.547
4-fluorophenyl: OC(Cc1ccccc1)c1ccc(F)cc1, [OH2+]C(Cc1ccccc1)c1ccc(F)cc1, 8.592
ethyl: CCC(O)Cc1ccccc1, CCC([OH2+])Cc1ccccc1, 8.619
acetyl: CC(=O)C(O)Cc1ccccc1, CC(=O)C([OH2+])Cc1ccccc1, 8.704
cyclopropyl: OC(Cc1ccccc1)C1CC1, [OH2+]C(Cc1ccccc1)C1CC1, 8.726
trimethylsilyl: C[Si](C)(C)C(O)Cc1ccccc1, C[Si](C)(C)C([OH2+])Cc1ccccc1, 8.784
methoxymethyl: COCC(O)Cc1ccccc1, COCC([OH2+])Cc1ccccc1, 8.870